Reaction thermochemistry (computed, isolated molecules, 298.15 K, from a machine-learned potential, ±2 kJ/mol)

{"reaction": "ON1CCC(Br)C1 + ClCl = ON1CCC(Cl)(Br)C1 + Cl", "type": "chlorination of a saturated carbon", "heat_of_reaction_kj_per_mol": -108.9, "gibbs_energy_of_reaction_kj_per_mol": -105.0}
{"reaction": "ON1CCC(Br)C1 + Cl = ON1CCC(Cl)C1 + Br", "type": "exchange of bromine for chlorine", "heat_of_reaction_kj_per_mol": 7.6, "gibbs_energy_of_reaction_kj_per_mol": 7.6}
{"reaction": "ON1CCC(Br)C1 + N = NC1CCN(O)C1 + Br", "type": "exchange of bromine for amino", "heat_of_reaction_kj_per_mol": 18.2, "gibbs_energy_of_reaction_kj_per_mol": 22.2}
{"reaction": "ON1CCC(Br)C1 = ON1CC=CC1 + Br", "type": "loss of hydrogen bromide", "heat_of_reaction_kj_per_mol": 74.3, "gibbs_energy_of_reaction_kj_per_mol": 29.8}
{"reaction": "ON1CCC(Br)C1 + ClCl = ON1CC(Cl)C(Br)C1 + Cl", "type": "chlorination of a saturated carbon", "heat_of_reaction_kj_per_mol": -115.2, "gibbs_energy_of_reaction_kj_per_mol": -112.3}
{"reaction": "ON1CCC(Br)C1 = ON1C=CCC1 + Br", "type": "loss of hydrogen bromide", "heat_of_reaction_kj_per_mol": 60.7, "gibbs_energy_of_reaction_kj_per_mol": 16.7}
{"reaction": "ON1CCC(Cl)C1 + ClCl = ON1CCC(Cl)C1Cl + Cl", "type": "chlorination of a saturated carbon", "heat_of_reaction_kj_per_mol": -129.8, "gibbs_energy_of_reaction_kj_per_mol": -127.3}
{"reaction": "ON1CCC(Cl)C1 = ON1CC=CC1 + Cl", "type": "loss of hydrogen chloride", "heat_of_reaction_kj_per_mol": 66.7, "gibbs_energy_of_reaction_kj_per_mol": 22.2}
{"reaction": "ON1CCC(Cl)C1 = ON1C=CCC1 + Cl", "type": "loss of hydrogen chloride", "heat_of_reaction_kj_per_mol": 53.1, "gibbs_energy_of_reaction_kj_per_mol": 9.2}
{"reaction": "ON1CCC(Cl)C1 + ClCl = ON1CC(Cl)CC1Cl + Cl", "type": "chlorination of a saturated carbon", "heat_of_reaction_kj_per_mol": -134.6, "gibbs_energy_of_reaction_kj_per_mol": -130.8}
{"reaction": "ON1CCC(Cl)C1 + O = OC1CCN(O)C1 + Cl", "type": "exchange of chlorine for hydroxyl", "heat_of_reaction_kj_per_mol": 14.9, "gibbs_energy_of_reaction_kj_per_mol": 19.2}
{"reaction": "ON1CCC(S)C1 + ClCl = ON1CC(S)C(Cl)C1 + Cl", "type": "chlorination of a saturated carbon", "heat_of_reaction_kj_per_mol": -121.9, "gibbs_energy_of_reaction_kj_per_mol": -118.0}
{"reaction": "ON1CCC(S)C1 + ClCl = ON1CCC(S)(Cl)C1 + Cl", "type": "chlorination of a saturated carbon", "heat_of_reaction_kj_per_mol": -119.4, "gibbs_energy_of_reaction_kj_per_mol": -114.6}
{"reaction": "SC1CCN(Cl)C1 + ClCl = SC1CN(Cl)CC1Cl + Cl", "type": "chlorination of a saturated carbon", "heat_of_reaction_kj_per_mol": -119.2, "gibbs_energy_of_reaction_kj_per_mol": -114.7}
{"reaction": "SC1CCN(Cl)C1 + ClCl = SC1CCN(Cl)C1Cl + Cl", "type": "chlorination of a saturated carbon", "heat_of_reaction_kj_per_mol": -138.3, "gibbs_energy_of_reaction_kj_per_mol": -134.5}
{"reaction": "SC1CCN(S)C1 + ClCl = SC1CN(S)CC1Cl + Cl", "type": "chlorination of a saturated carbon", "heat_of_reaction_kj_per_mol": -121.0, "gibbs_energy_of_reaction_kj_per_mol": -118.3}
{"reaction": "SC1CCN(S)C1 + ClCl = SN1CCC(S)(Cl)C1 + Cl", "type": "chlorination of a saturated carbon", "heat_of_reaction_kj_per_mol": -117.6, "gibbs_energy_of_reaction_kj_per_mol": -114.2}
{"reaction": "SC1CCNC1 + ClCl = SC1(Cl)CCNC1 + Cl", "type": "chlorination of a saturated carbon", "heat_of_reaction_kj_per_mol": -128.3, "gibbs_energy_of_reaction_kj_per_mol": -125.9}
{"reaction": "SC1CCNC1 + ClCl = SC1CCNC1Cl + Cl", "type": "chlorination of a saturated carbon", "heat_of_reaction_kj_per_mol": -156.0, "gibbs_energy_of_reaction_kj_per_mol": -154.4}
{"reaction": "SN1CCCC1 + ClCl = SN1CCC(Cl)C1 + Cl", "type": "chlorination of a saturated carbon", "heat_of_reaction_kj_per_mol": -124.9, "gibbs_energy_of_reaction_kj_per_mol": -122.2}
{"reaction": "SN1CCCC1 + ClCl = SN1CCCC1Cl + Cl", "type": "chlorination of a saturated carbon", "heat_of_reaction_kj_per_mol": -150.1, "gibbs_energy_of_reaction_kj_per_mol": -147.3}
{"reaction": "C#CC(N)C(=O)NC + C = C#C + CNC(=O)C(C)N", "type": "exchange of groups with methane", "heat_of_reaction_kj_per_mol": 11.0, "gibbs_energy_of_reaction_kj_per_mol": 11.7}
{"reaction": "C#CC(N)C(=O)NC + ClCl = C#CC(N)C(=O)NCCl + Cl", "type": "chlorination of a saturated carbon", "heat_of_reaction_kj_per_mol": -122.7, "gibbs_energy_of_reaction_kj_per_mol": -118.0}
{"reaction": "C#CC(N)C(=O)NC + [H][H] = C=CC(N)C(=O)NC", "type": "hydrogenation of the C#C bond to C=C", "heat_of_reaction_kj_per_mol": -181.6, "gibbs_energy_of_reaction_kj_per_mol": -143.0}
{"reaction": "C#CC(N)C(=O)NC + C = C#CC + CNC(=O)CN", "type": "exchange of groups with methane", "heat_of_reaction_kj_per_mol": 2.6, "gibbs_energy_of_reaction_kj_per_mol": -3.3}
{"reaction": "C#CC(N)C(=O)NC + ClCl = C#CC(N)(Cl)C(=O)NC + Cl", "type": "chlorination of a saturated carbon", "heat_of_reaction_kj_per_mol": -128.9, "gibbs_energy_of_reaction_kj_per_mol": -125.8}
{"reaction": "C#CC(N)C(=O)NC + O = C#CC(N)C(=O)O + CN", "type": "hydrolysis of the C(=O)-N bond", "heat_of_reaction_kj_per_mol": 39.7, "gibbs_energy_of_reaction_kj_per_mol": 36.7}